## Computed conformers of CNS(=O)(=O)[C@@]1(N)CCC[C@@](NN)(S(N)(=O)=O)C1 (isolated molecules, atoms numbered as in the SMILES, hydrogens last, ±0.4 kJ/mol)

conformer: shape, relative energy (kJ/mol)
- 1: C1-N2-S3-O4 -6°; N2-S3-C6-N7 -176°; S3-C6-N7-H23 52°; C10-C11-N12-N13 53°; C11-N12-N13-H32 32°; S3 on C6 equatorial; N7 on C6 axial; N12 on C11 axial; S14 on C11 equatorial; hydrogen bond N13-H···O16 2.12 Å, 0.0
- 2: C1-N2-S3-O4 -11°; N2-S3-C6-N7 59°; S3-C6-N7-H23 -51°; C10-C11-N12-N13 -174°; C11-N12-N13-H32 82°; hydrogen bond N13-H···N7 2.27 Å; hydrogen bond N13-H···O17 2.23 Å, 7.4
- 3: C1-N2-S3-O4 174°; N2-S3-C6-N7 68°; S3-C6-N7-H23 167°; C10-C11-N12-N13 180°; C11-N12-N13-H32 -36°; hydrogen bond N13-H···O17 2.07 Å, 8.6
- 4: C1-N2-S3-O4 160°; N2-S3-C6-N7 -53°; S3-C6-N7-H23 174°; C10-C11-N12-N13 -175°; C11-N12-N13-H32 -74°, 13.9
- 5: C1-N2-S3-O4 141°; N2-S3-C6-N7 177°; S3-C6-N7-H23 56°; C10-C11-N12-N13 -158°; C11-N12-N13-H32 -63°; hydrogen bond N13-H···O16 2.14 Å, 17.0